Computed geometry and vibrations of C=C(C)C(CC(C)C)(OC)OC, C10H20O2 (gas phase, Å, at the energy minimum):

Frequencies (harmonic, cm-1): 41, 89, 97, 106, 136, 148, 181, 187, 214, 217, 234, 250, 264, 275, 326, 344, 376, 393, 431, 438, 486, 497, 559, 653, 716, 752, 845, 866, 928, 933, 947, 974, 977, 988, 1029, 1036, 1072, 1106, 1112, 1160, 1170, 1184, 1188, 1196, 1205, 1225, 1243, 1267, 1312, 1355, 1380, 1392, 1406, 1412, 1424, 1442, 1468, 1473, 1481, 1486, 1491, 1497, 1498, 1501, 1508, 1512, 1517, 1520, 1530, 1698, 3024, 3024, 3028, 3032, 3033, 3042, 3049, 3091, 3094, 3095, 3098, 3101, 3108, 3110, 3128, 3140, 3140, 3144, 3145, 3236
Zero-point energy: 755 kJ/mol
Entropy at 298.15 K (vibrations below 60 cm^-1 counted as 60): 498.2 J/(mol K)
Rotational constants (GHz): 1.159, 0.759, 0.610

32
C=C(C)C(CC(C)C)(OC)OC C10H20O2
C -1.2732 -1.0665 -2.0305
C -0.1755 -0.9896 -1.2776
C 0.6755 -2.1852 -0.9738
C 0.2259 0.3574 -0.6844
C -0.6579 0.7752 0.4938
C -0.5742 -0.1019 1.7475
C -0.8702 0.7428 2.9831
C -1.5352 -1.2867 1.7035
O 0.0603 1.4099 -1.6134
C 0.8604 1.3084 -2.7798
O 1.5835 0.2245 -0.3175
C 2.1519 1.3629 0.3045
H -1.8605 -0.1864 -2.2538
H -1.5986 -2.0110 -2.4440
H 0.2231 -3.0829 -1.3913
H 0.8024 -2.3202 0.1004
H 1.6738 -2.0613 -1.3905
H -1.6855 0.8166 0.1283
H -0.3774 1.8010 0.7388
H 0.4480 -0.4827 1.8299
H -0.8273 0.1400 3.8903
H -1.8710 1.1743 2.9154
H -0.1597 1.5638 3.0853
H -1.4375 -1.8914 2.6057
H -1.3666 -1.9284 0.8426
H -2.5653 -0.9279 1.6518
H 0.6198 2.1770 -3.3856
H 0.6346 0.4008 -3.3407
H 1.9226 1.3187 -2.5335
H 1.8134 1.4661 1.3375
H 3.2269 1.2070 0.2998
H 1.9133 2.2759 -0.2418